Tautomeric equilibria, computed (gas phase, 298.15 K, machine-learned potential, ±1.9 kJ/mol):

tautomer A	tautomer B	ΔH (A to B) (kJ/mol)	ΔG (A to B) (kJ/mol)
NC(=O)CNC(=O)C(N)c1ccccc1	NC(O)=CN=C(O)C(N)c1ccccc1	128.9	128.9
NC(=O)CNC(=O)C(N)c1ccccc1	NC(O)=CNC(O)=C(N)c1ccccc1	178.3	178.2
NC(=O)CNC(=O)C(N)c1ccccc1	N=C(O)CNC(O)C(=N)c1ccccc1	137.9	139.0
NC(=O)CNC(=O)C(N)c1ccccc1	NC(=O)CNC(O)=C(N)c1ccccc1	99.9	96.7
NC(Br)C(=O)NCBr	NC(Br)C(O)=NCBr	54.1	56.2
NC(Br)C(=O)NCBr	NC(Br)=C(O)NCBr	96.6	99.2
NC(Br)C(=O)NCBr	N=C(Br)C(O)NCBr	82.8	84.7
NC(Br)C(=O)NCC(=O)O	NC(Br)=C(O)NCC(=O)O	100.6	102.0
NC(Br)C(=O)NCC(=O)O	N=C(Br)C(O)NCC(=O)O	97.6	98.9
NC(Br)C(=O)NCC(=O)O	N=C(Br)C(O)NC=C(O)O	185.7	186.6
NC(Br)C(=O)NCC(=O)O	NC(Br)C(O)=NCC(=O)O	60.9	63.7